# Calculated proton affinities (isolated molecules, 298.15 K, machine-learned potential, ±0.6 kcal/mol)

## COc1cccc(OP(=O)(O)O)c1

| ion formed | atom | proton affinity (kcal/mol) |
| --- | --- | --- |
| COc1cccc(OP(O)(O)=[OH+])c1 | O | 206.4 |
| C[OH+]c1cccc(OP(=O)(O)O)c1 | O | 188.3 |
| COc1cccc([OH+]P(=O)(O)O)c1 | O | 178.3 |
| COc1cccc(OP(=O)(O)[OH2+])c1 | O | 173.6 |

## CP(C)c1cccc(OP(=O)(O)O)c1

| ion formed | atom | proton affinity (kcal/mol) |
| --- | --- | --- |
| C[PH+](C)c1cccc(OP(=O)(O)O)c1 | P | 231.6 |
| CP(C)c1cccc(OP(O)(O)=[OH+])c1 | O | 205.4 |
| CP(C)c1cccc([OH+]P(=O)(O)O)c1 | O | 177.7 |
| CP(C)c1cccc(OP(=O)(O)[OH2+])c1 | O | 174.2 |